## Acidities (computed, gas phase, 298.15 K, ±0.5 kcal/mol)

### CC(C)(C)c1ccc(C#N)cc1CN

ion formed: atom; deprotonation enthalpy (kcal/mol)
CC(C)(C)c1ccc(C#N)cc1C[NH-]: N; 378.7

### CS(=O)(=O)C1CCC(O)C1

CS(=O)(=O)C1CCC([O-])C1: O; 357.8
[CH2-]S(=O)(=O)C1CCC(O)C1: C; 359.7
CS(=O)(=O)[C-]1CCC(O)C1: C; 368.5